Reaction energies (computed, isolated molecules, 298.15 K, machine-learned potential, ±0.6 kcal/mol)

reaction	type	reaction enthalpy (kcal/mol)	Gibbs energy of reaction (kcal/mol)
CN1CCOC(S)C1 + ClCl = CN1CC(S)OC(Cl)C1 + Cl	chlorination of a saturated carbon	-30.4	-30.0
CN1CCOC(S)C1 + ClCl = SC1CN(CCl)CCO1 + Cl	chlorination of a saturated carbon	-33.2	-32.8
CS(=O)C=CC=CC=O + OO = CS(=O)C=CC=CC(=O)O + O	oxidation of the C(=O)-H group with hydrogen peroxide	-87.2	-85.8
CS(=O)C=CC=CC=O + C=CC=C = CS(=O)C1CC=CCC1C=CC=O	Diels-Alder reaction with 1,3-butadiene	-35.8	-20.8
CS(=O)C=CC=CC=O + O = CS(=O)C=CC=CC(O)O	hydration of the carbonyl group	-3.7	7.6
CS(=O)C=CC=CC=O + ClCl = O=CC=CC=CS(=O)CCl + Cl	chlorination of a saturated carbon	-24.7	-24.2
CS(=O)C=CC=CC=O + Br = CS(=O)C=CCC(Br)C=O	addition of hydrogen bromide to the C=C bond	-8.7	2.1
CS(=O)C=CC=CC=O + CN = CN=CC=CC=CS(C)=O + O	imine formation with methylamine	-4.3	-3.2
CS(=O)C=CC=CC=O + C=C = CS(=O)C1C=CC(C=O)CC1	Diels-Alder reaction with ethylene	-37.7	-23.4
CS(=O)C=CC=CC=O + CO = COC(O)C=CC=CS(C)=O	addition of methanol to the carbonyl group	-8.4	4.2
ClCN1C=CCC1 + [H][H] = ClCN1CCCC1	hydrogenation of the C=C bond	-25.5	-17.2
ClCN1C=CCC1 + BrBr = ClCN1CCC(Br)C1Br	addition of bromine to the C=C bond	-28.3	-17.2
ClCN1C=CCC1 + ClCl = ClC(Cl)N1C=CCC1 + Cl	chlorination of a saturated carbon	-26.0	-25.4
ClCN1C=CCC1 + Cl = ClCN1CCCC1Cl	addition of hydrogen chloride to the C=C bond	-14.9	-4.4
ClCN1C=CCC1 + Cl = ClCN1CCC(Cl)C1	addition of hydrogen chloride to the C=C bond	-11.7	-0.9
ClCN1C=CCC1 + O = OC1CCN(CCl)C1	addition of water to the C=C bond	-8.3	3.5
ClCN1C=CCC1 + O = OCN1C=CCC1 + Cl	exchange of chlorine for hydroxyl	6.7	7.3
ClCN1C=CCC1 + O = OC1CCCN1CCl	addition of water to the C=C bond	-12.7	-1.4